Computed reaction energies (gas phase, 298.15 K, ±0.6 kcal/mol):

| reaction | type | reaction enthalpy (kcal/mol) |
| --- | --- | --- |
| NC(=O)C1CCC(O)C1 ⇌ NC(=O)C1CCC(=O)C1 + hydrogen, [H][H] | loss of hydrogen from the alcohol | 15.3 |
| NC(=O)C1CCC(O)C1 + chlorine, ClCl ⇌ NC(=O)C1CC(O)CC1Cl + hydrogen chloride, Cl | chlorination of a saturated carbon | -30.7 |
| NC(=O)C1CCC(O)C1 ⇌ NC(=O)C1CC=CC1 + water, O | loss of water | 12.5 |
| NC(=O)C1CCC(O)C1 + methane, C ⇌ CC1CCC(O)C1 + formamide, NC=O | exchange of groups with methane | 11.9 |